# Calculated geometry and vibrations of CS[C@]12CS[C@H](/C=C/c3ccccc3)C[C@H]1COCO2, C16H20O2S2 (gas phase, Å, at the energy minimum)

Frequencies (harmonic, cm-1): 17, 26, 31, 43, 78, 101, 119, 139, 146, 168, 177, 195, 253, 262, 282, 310, 335, 354, 368, 397, 409, 433, 453, 456, 512, 521, 540, 599, 614, 628, 640, 702, 725, 741, 761, 771, 790, 816, 850, 855, 867, 894, 926, 932, 947, 965, 977, 978, 985, 987, 1005, 1011, 1017, 1033, 1050, 1064, 1088, 1099, 1105, 1132, 1163, 1173, 1188, 1199, 1202, 1205, 1221, 1235, 1249, 1261, 1276, 1292, 1306, 1324, 1334, 1342, 1356, 1358, 1362, 1384, 1397, 1408, 1442, 1461, 1476, 1484, 1491, 1500, 1505, 1521, 1533, 1626, 1651, 1701, 2999, 3021, 3041, 3044, 3051, 3062, 3067, 3096, 3112, 3129, 3137, 3139, 3149, 3152, 3152, 3173, 3181, 3190, 3198, 3209
Zero-point energy: 9.026 eV
Entropy at 298.15 K (vibrations below 60 cm^-1 counted as 60): 590.3 J/(mol K)
Rotational constants (GHz): 0.667, 0.119, 0.115

40
CS[C@]12CS[C@H](/C=C/c3ccccc3)C[C@H]1COCO2 C16H20O2S2
C -2.12 0.80 2.16
C -1.15 -2.50 -4.77
H 1.53 -4.40 -5.60
C 0.47 -2.51 -2.98
C -1.24 1.82 4.01
H 1.80 -2.63 -1.27
C 0.52 4.62 2.45
H -1.76 2.74 3.72
H -0.95 1.09 0.40
H -1.41 -1.47 -2.92
O 0.07 1.85 3.49
C -0.76 -2.10 -3.50
S 1.89 0.91 0.15
C 1.02 -0.68 0.41
H 2.01 0.95 2.54
C 1.28 -3.35 -3.75
H 1.75 -1.43 0.72
H -2.10 -2.18 -5.16
C -0.07 -0.54 1.48
H -1.14 1.75 5.09
C -0.33 -3.33 -5.54
H -2.68 1.71 1.92
H -0.64 -3.64 -6.52
C 0.15 1.89 2.08
C 1.63 1.62 1.78
H -0.36 -0.47 -1.30
C 0.95 -2.08 -1.65
C -0.77 0.81 1.45
H 1.59 4.56 2.27
H 0.19 5.63 2.19
O -1.95 0.71 3.57
H 2.23 -3.67 -3.35
H 0.31 4.43 3.50
C 0.46 -1.08 -0.92
H 0.36 -0.70 2.48
C 0.89 -3.75 -5.02
H -0.80 -1.34 1.33
H 2.21 2.54 1.82
H -2.70 -0.07 1.86
S -0.40 3.49 1.39